Relaxed molecules: calculated positions (pm); atoms in the order of the SMILES, hydrogens last

COc1ccc(Cl)o1

13
COc1ccc(Cl)o1
C 11.9 109.9 -202.7
O 96.8 24.3 -127.5
C 42.9 -14.6 -12.1
C -74.6 8.6 51.5
C -66.3 -66.2 174.4
C 54.2 -126.5 172.7
Cl 132.6 -229.2 282.2
O 123.6 -96.4 58.9
H -10.3 200.6 -146.2
H 66.3 134.7 -292.9
H -81.1 58.8 -227.8
H -156.1 69.6 17.3
H -139.9 -73.6 252.3

C#C[C@@H](N)COC

16
C#C[C@@H](N)COC
C -235.7 -227.5 -42.3
C -177.1 -123.0 -28.6
C -105.3 3.7 -13.5
N -136.8 64.9 115.4
C 44.4 -20.6 -19.8
O 107.2 105.4 -14.0
C 247.5 93.2 -10.7
H -287.8 -319.2 -53.8
H -131.3 67.5 -98.8
H -235.9 84.3 121.3
H -87.5 153.0 121.4
H 74.3 -82.7 65.4
H 70.4 -72.5 -112.7
H 280.2 38.2 78.0
H 288.8 193.6 -7.8
H 284.6 41.6 -99.7

O=C/C=C/[C@@H](O)[N+](=O)[O-]

14
O=C/C=C/[C@@H](O)[N+](=O)[O-]
O -209.6 187.3 235.6
C -113.2 172.9 164.2
C -74.1 43.4 105.8
C 32.7 35.4 26.4
C 78.3 -93.1 -36.3
O -3.5 -201.2 -16.0
N 89.7 -64.4 -186.4
O 185.0 2.0 -222.1
O -0.4 -106.2 -257.0
H -48.1 258.2 138.2
H -134.3 -43.1 130.0
H 92.9 123.0 4.6
H 179.7 -118.0 -6.0
H -74.8 -196.2 -81.0

C=C[C@@H](S/C=C/CCl)C(F)(F)F

20
C=C[C@@H](S/C=C/CCl)C(F)(F)F
C 112.5 -153.5 -167.4
C 92.8 -174.8 -37.4
C 118.2 -70.4 66.3
S -37.0 -18.4 148.0
C -111.9 61.2 11.6
C -187.9 170.1 25.7
C -264.4 227.3 -88.1
Cl -212.1 395.8 -121.4
C 213.1 -120.8 173.6
F 241.6 -26.2 263.2
F 162.6 -225.3 239.7
F 328.5 -159.9 118.7
H 91.2 -230.1 -240.5
H 151.1 -59.1 -203.6
H 53.7 -269.1 -1.7
H 165.5 17.6 22.5
H -100.4 12.7 -84.8
H -197.4 219.1 121.8
H -248.9 170.6 -179.4
H -370.8 233.2 -66.8